Computed isomers (gas phase, 298.15 K):

**C16H28N2O5 (±1 kcal/mol)**

isomer: enthalpy above the lowest of these (kcal/mol)
COC(=O)[C@]1(/N=N/[C@H]2CCCCC[C@@H](O)C2)CCOC[C@H]1OC: 0.0
N#C[C@H]1C[C@H](CCO)[C@H](/C=N\O)[C@@H]([C@@H](CO)CCO)[C@@H](CO)C1: 9.7

**C12H18N2O (±0.7 kcal/mol)**

CCc1nc(C(N)=O)ccc1C(C)(C)C: 0.0
CO[C@H]1Cc2nc(C(C)(C)C)ccc2N1: 24.2
CCOc1c[nH]c(CC#CC(C)(C)C)n1: 58.8

**C14H19ClN4O3SSi (±0.3 kcal/mol)**

C[Si@](CO)(CS(C)(=O)=O)c1nnccc1[C@H](Cl)Cc1cnccn1: 0.0
C[Si@](CO)(CS(C)(=O)=O)c1nnccc1[C@@H](Cl)Cc1cnccn1: 0.8

**C11H15N (±0.2 kcal/mol)**

N#C[C@H]1C=CCC[C@H]1C1CCC1: 0.0
N#C[C@H]1C=CCC[C@@H]1C1CCC1: 0.4

**C5H4N2O2 (±0.19 kcal/mol)**

C=C(/C=C\C#N)[N+](=O)[O-]: 0.0
C=C(/C=C/C#N)[N+](=O)[O-]: 0.7

**C6H11F3O3 (±0.2 kcal/mol)**

CCC[C@H](O)[C@@H](O)OC(F)(F)F: 0.0
CCC[C@H](O)[C@H](O)OC(F)(F)F: 0.6